## Reaction thermochemistry, calculated (isolated molecules, 298.15 K, from a machine-learned potential, ±0.6 kcal/mol)

reaction	type	heat of reaction (kcal/mol)	Gibbs energy of reaction (kcal/mol)	log10 K
CN(C)CC=S + chlorine, ClCl = CN(CCl)CC=S + hydrogen chloride, Cl	chlorination of a saturated carbon	-33.6	-33.3	24.4
CN(C)CC=S + chlorine, ClCl = CN(C)C(Cl)C=S + hydrogen chloride, Cl	chlorination of a saturated carbon	-32.9	-32.5	23.8
CN(C)CC=S + methane, C = CC=S + trimethylamine, CN(C)C	exchange of groups with methane	2.9	1.8	-1.3
CN(C)CC=S + methane, C = C=S + CCN(C)C	exchange of groups with methane	7.9	6.9	-5.1
COC(=O)C(=S)Cc1ccco1 + methane, C = CC(=S)Cc1ccco1 + methyl formate, COC=O	exchange of groups with methane	2.7	0.3	-0.2
COC(=O)C(=S)Cc1ccco1 + chlorine, ClCl = COC(=O)C(=S)C(Cl)c1ccco1 + hydrogen chloride, Cl	chlorination of a saturated carbon	-24.3	-23.5	17.2
COC(=O)C(=S)Cc1ccco1 + water, O = methanol, CO + O=C(O)C(=S)Cc1ccco1	hydrolysis of the C(=O)-O bond	3.9	3.0	-2.2
COC(=O)C(=S)Cc1ccco1 + chlorine, ClCl = COC(=O)C(=S)Cc1occc1Cl + hydrogen chloride, Cl	chlorination of the aromatic ring	-26.2	-25.4	18.6
COC(=O)C(C)=S + water, O = CC(=S)C(=O)O + methanol, CO	hydrolysis of the C(=O)-O bond	3.2	2.3	-1.7
COC(=O)C(C)=S + methane, C = CC=S + methyl acetate, COC(C)=O	exchange of groups with methane	0.8	-1.8	1.3
COC(=O)C(C)=S + chlorine, ClCl = CC(=S)C(=O)OCCl + hydrogen chloride, Cl	chlorination of a saturated carbon	-27.6	-26.9	19.7
COC(=O)C(C)=S + chlorine, ClCl = COC(=O)C(=S)CCl + hydrogen chloride, Cl	chlorination of a saturated carbon	-25.1	-24.6	18.0
COC(=O)CC(=S)C(=O)OC + chlorine, ClCl = COC(=O)C(=S)C(Cl)C(=O)OC + hydrogen chloride, Cl	chlorination of a saturated carbon	-22.2	-21.5	15.7
COC(=O)CC(=S)C(=O)OC + water, O = methanol, CO + COC(=O)CC(=S)C(=O)O	hydrolysis of the C(=O)-O bond	4.4	3.4	-2.5
COC(=O)CC(=S)C(=O)OC + chlorine, ClCl = COC(=O)C(=S)CC(=O)OCCl + hydrogen chloride, Cl	chlorination of a saturated carbon	-27.8	-27.0	19.8
COC(=O)CC(=S)C(=O)OC + methane, C = COC(=O)CC=S + methyl acetate, COC(C)=O	exchange of groups with methane	1.7	-1.8	1.3